Calculated electron affinities of radicals (gas phase, 298.15 K, machine-learned potential, ±2 kJ/mol)

{"radical": "COC(=O)c1cnccc1[N]C(C)=O", "anion": "COC(=O)c1cnccc1[N-]C(C)=O", "electron_affinity_kj_per_mol": 323}
{"radical": "[CH2]C(=O)Nc1ccncc1C(=O)OC", "anion": "[CH2-]C(=O)Nc1ccncc1C(=O)OC", "electron_affinity_kj_per_mol": 220}
{"radical": "C[Si](C)(C)[N]C(=S)NN", "anion": "C[Si](C)(C)[N-]C(=S)NN", "electron_affinity_kj_per_mol": 295}
{"radical": "C[Si](C)(C)NC(=S)[N]N", "anion": "C[Si](C)(C)NC(=S)[N-]N", "electron_affinity_kj_per_mol": 213}
{"radical": "C[Si](C)(C)NC(=S)N[NH]", "anion": "C[Si](C)(C)NC(=S)N[NH-]", "electron_affinity_kj_per_mol": 150}
{"radical": "[NH]c1csc([N+](=O)[O-])n1", "anion": "[NH-]c1csc([N+](=O)[O-])n1", "electron_affinity_kj_per_mol": 230}
{"radical": "[C]#COCc1nnsn1", "anion": "[C-]#COCc1nnsn1", "electron_affinity_kj_per_mol": 277}
{"radical": "[CH2]S(=O)(=O)C1CCCC1Cc1ccccc1", "anion": "[CH2-]S(=O)(=O)C1CCCC1Cc1ccccc1", "electron_affinity_kj_per_mol": 224}
{"radical": "CS(=O)(=O)[C]1CCCC1Cc1ccccc1", "anion": "CS(=O)(=O)[C-]1CCCC1Cc1ccccc1", "electron_affinity_kj_per_mol": 185}
{"radical": "C=C(C)C1=CC=C([SiH3])[N]1", "anion": "C=C(C)c1ccc([SiH3])[n-]1", "electron_affinity_kj_per_mol": 240}
{"radical": "NC[N]C(=S)NS", "anion": "NC[N-]C(=S)NS", "electron_affinity_kj_per_mol": 312}
{"radical": "NCNC(=S)[N]S", "anion": "NCNC(=S)[N-]S", "electron_affinity_kj_per_mol": 266}
{"radical": "NCNC(=S)N[S]", "anion": "NCNC(=S)N[S-]", "electron_affinity_kj_per_mol": 250}